# Enthalpies of homolysis (calculated, isolated molecules, 298.15 K, machine-learned potential, ±2 kJ/mol)

## CCOc1cccc(O)c1

bond: radicals formed | enthalpy of homolysis (kJ/mol)
C-H: CCOc1cc[c]c(O)c1 + hydrogen atom, [H] | 478
C-H: CCOc1[c]c(O)ccc1 + hydrogen atom, [H] | 477
C-H: CCOc1[c]ccc(O)c1 + hydrogen atom, [H] | 476
C-H: CCOc1c[c]cc(O)c1 + hydrogen atom, [H] | 471
C-O: CCOc1c[c]ccc1 + hydroxyl radical, [OH] | 466
C-H: [CH2]COc1cccc(O)c1 + hydrogen atom, [H] | 430
C-O: CC[O] + Oc1c[c]ccc1 | 428
C-H: C[CH]Oc1cccc(O)c1 + hydrogen atom, [H] | 403
C-C: methyl radical, [CH3] + [CH2]Oc1cccc(O)c1 | 372
O-H: CCOc1cccc([O])c1 + hydrogen atom, [H] | 361
C-O: ethyl radical, [CH2]C + [O]c1cccc(O)c1 | 280

## CCOc1cccc(S)c1

C-H: CCOc1cc[c]c(S)c1 + hydrogen atom, [H] | 476
C-H: CCOc1[c]ccc(S)c1 + hydrogen atom, [H] | 474
C-H: CCOc1[c]c(S)ccc1 + hydrogen atom, [H] | 472
C-H: CCOc1c[c]cc(S)c1 + hydrogen atom, [H] | 471
C-H: [CH2]COc1cccc(S)c1 + hydrogen atom, [H] | 430
C-O: CC[O] + Sc1c[c]ccc1 | 427
C-H: C[CH]Oc1cccc(S)c1 + hydrogen atom, [H] | 403
C-C: methyl radical, [CH3] + [CH2]Oc1cccc(S)c1 | 372
C-S: CCOc1c[c]ccc1 + sulfanyl radical, [SH] | 366
S-H: CCOc1cccc([S])c1 + hydrogen atom, [H] | 334
C-O: ethyl radical, [CH2]C + [O]c1cccc(S)c1 | 283

## CCOc1cccc([N+](=O)[O-])c1

C-H: CCOc1cc[c]c([N+](=O)[O-])c1 + hydrogen atom, [H] | 487
C-H: CCOc1[c]c([N+](=O)[O-])ccc1 + hydrogen atom, [H] | 483
C-H: CCOc1[c]ccc([N+](=O)[O-])c1 + hydrogen atom, [H] | 476
C-H: CCOc1c[c]cc([N+](=O)[O-])c1 + hydrogen atom, [H] | 474
C-O: CC[O] + O=[N+]([O-])c1c[c]ccc1 | 433
C-H: [CH2]COc1cccc([N+](=O)[O-])c1 + hydrogen atom, [H] | 431
C-H: C[CH]Oc1cccc([N+](=O)[O-])c1 + hydrogen atom, [H] | 405
C-C: methyl radical, [CH3] + [CH2]Oc1cccc([N+](=O)[O-])c1 | 376
C-N: CCOc1c[c]ccc1 + O=[N+][O-] | 309
C-O: ethyl radical, [CH2]C + [O]c1cccc([N+](=O)[O-])c1 | 296

## CCc1cccc(OCC#N)c1

C-H: CCc1[c]ccc(OCC#N)c1 + hydrogen atom, [H] | 476
C-C: [CH2]Oc1cccc(CC)c1 + [C]#N | 475
C-H: CCc1cc[c]c(OCC#N)c1 + hydrogen atom, [H] | 473
C-H: CCc1c[c]cc(OCC#N)c1 + hydrogen atom, [H] | 472
C-H: CCc1[c]c(OCC#N)ccc1 + hydrogen atom, [H] | 469
C-C: ethyl radical, [CH2]C + N#CCOc1c[c]ccc1 | 430
C-O: CCc1c[c]ccc1 + N#CC[O] | 430
C-H: [CH2]Cc1cccc(OCC#N)c1 + hydrogen atom, [H] | 427
C-H: CCc1cccc(O[CH]C#N)c1 + hydrogen atom, [H] | 371
C-H: C[CH]c1cccc(OCC#N)c1 + hydrogen atom, [H] | 368
C-C: methyl radical, [CH3] + [CH2]c1cccc(OCC#N)c1 | 327
C-O: CCc1cccc([O])c1 + [CH2]C#N | 228

## CCc1cccc(OCC(=O)O)c1

C-H: CCc1[c]ccc(OCC(=O)O)c1 + hydrogen atom, [H] | 476
C-H: CCc1c[c]cc(OCC(=O)O)c1 + hydrogen atom, [H] | 471
C-H: CCc1cc[c]c(OCC(=O)O)c1 + hydrogen atom, [H] | 471
C-H: CCc1[c]c(OCC(=O)O)ccc1 + hydrogen atom, [H] | 469
O-H: CCc1cccc(OCC([O])=O)c1 + hydrogen atom, [H] | 462
C-O: CCc1cccc(OC[C]=O)c1 + hydroxyl radical, [OH] | 454
C-C: ethyl radical, [CH2]C + O=C(O)COc1c[c]ccc1 | 428
C-H: [CH2]Cc1cccc(OCC(=O)O)c1 + hydrogen atom, [H] | 425
C-O: CCc1c[c]ccc1 + [O]CC(=O)O | 424
C-H: CCc1cccc(O[CH]C(=O)O)c1 + hydrogen atom, [H] | 369
C-H: C[CH]c1cccc(OCC(=O)O)c1 + hydrogen atom, [H] | 368
C-C: [CH2]Oc1cccc(CC)c1 + O=[C]O | 364
C-C: methyl radical, [CH3] + [CH2]c1cccc(OCC(=O)O)c1 | 324
C-O: CCc1cccc([O])c1 + [CH2]C(=O)O | 246

## CCc1cccc(OCC(=O)OC)c1

C-H: CCc1[c]ccc(OCC(=O)OC)c1 + hydrogen atom, [H] | 475
C-H: CCc1cc[c]c(OCC(=O)OC)c1 + hydrogen atom, [H] | 473
C-H: CCc1c[c]cc(OCC(=O)OC)c1 + hydrogen atom, [H] | 471
C-H: CCc1[c]c(OCC(=O)OC)ccc1 + hydrogen atom, [H] | 469
C-O: CCc1c[c]ccc1 + COC(=O)C[O] | 429
C-C: ethyl radical, [CH2]C + COC(=O)COc1c[c]ccc1 | 429
C-H: [CH2]Cc1cccc(OCC(=O)OC)c1 + hydrogen atom, [H] | 428
C-O: CCc1cccc(OC[C]=O)c1 + methoxy radical, C[O] | 419
C-H: [CH2]OC(=O)COc1cccc(CC)c1 + hydrogen atom, [H] | 418
C-H: CCc1cccc(O[CH]C(=O)OC)c1 + hydrogen atom, [H] | 374
C-O: CCc1cccc(OCC([O])=O)c1 + methyl radical, [CH3] | 373
C-C: [CH2]Oc1cccc(CC)c1 + CO[C]=O | 370
C-H: C[CH]c1cccc(OCC(=O)OC)c1 + hydrogen atom, [H] | 365
C-C: methyl radical, [CH3] + [CH2]c1cccc(OCC(=O)OC)c1 | 325
C-O: CCc1cccc([O])c1 + [CH2]C(=O)OC | 249